Conformers (computed, isolated molecules, atoms numbered as in the SMILES, hydrogens last, from a machine-learned potential, ±0.004 eV)

C[Si](C)(C)[C@H]1CC[C@H]([SiH3])C1:

conformer	shape	relative energy (eV)
1	C1-Si2-C5-C6 -62°	0.000
2	C1-Si2-C5-C6 61°	0.049
3	C1-Si2-C5-C6 -178°	0.077

C[Si](C)(C)[C@H]1CC[C@H](c2ccc(C#N)cc2)C1:

conformer	shape	relative energy (eV)
1	C1-Si2-C5-C6 -64°; C7-C8-C9-C10 -58°	0.000
2	C1-Si2-C5-C6 62°; C7-C8-C9-C10 -64°	0.006
3	C1-Si2-C5-C6 -177°; C7-C8-C9-C10 -68°	0.008
4	C1-Si2-C5-C6 178°; C7-C8-C9-C10 164°	0.016
5	C1-Si2-C5-C6 -175°; C7-C8-C9-C10 -102°	0.029

C[Si](C)(C)[C@H]1CC[C@@H](c2ccc(C#N)cc2)C1:

conformer	shape	relative energy (eV)
1	C1-Si2-C5-C6 62°; C7-C8-C9-C10 -120°	0.000
2	C1-Si2-C5-C6 -180°; C7-C8-C9-C10 -129°	0.010
3	C1-Si2-C5-C6 -59°; C7-C8-C9-C10 52°	0.011
4	C1-Si2-C5-C6 61°; C7-C8-C9-C10 117°	0.034